**Electron affinities of radicals, computed (isolated molecules, 298.15 K, from a machine-learned potential, ±0.5 kcal/mol)**

radical: anion, electron affinity (kcal/mol)
- CC(C)C=CN(C)C[S]: CC(C)C=CN(C)C[S-], 52.6
- CC=CN(C)C[O]: CC=CN(C)C[O-], 52.4